## Conformers of CC(=O)Nc1cnnnc1/N=C/[C@]12CCNCS[C@@H]1CCSC2 (calculated, isolated molecules, atoms numbered as in the SMILES, hydrogens last, machine-learned potential, ±0.1 kcal/mol)

conformer: shape | ΔE (kcal/mol)
- 1: C1-C2-N4-C5 -179°; C2-N4-C5-C6 3°; N9-C10-N11-C12 -35°; N11-C12-C13-C14 -107° | 0.00
- 2: C1-C2-N4-C5 -177°; C2-N4-C5-C6 0°; N9-C10-N11-C12 -33°; N11-C12-C13-C14 -105° | 0.05
- 3: C1-C2-N4-C5 179°; C2-N4-C5-C6 0°; N9-C10-N11-C12 -36°; N11-C12-C13-C14 102° | 0.51
- 4: C1-C2-N4-C5 177°; C2-N4-C5-C6 1°; N9-C10-N11-C12 26°; N11-C12-C13-C14 -105° | 0.86
- 5: C1-C2-N4-C5 178°; C2-N4-C5-C6 0°; N9-C10-N11-C12 33°; N11-C12-C13-C14 -20° | 1.47